## Torsional profiles (calculated, gas phase, the rest relaxed at each angle, atoms numbered as in the SMILES, hydrogens last, ±0.004 eV)

### CSCO

C1-S2-C3-O4 angle (degrees): relative energy (eV)
0: 0.277
30: 0.134
60: 0.000
90: 0.058
120: 0.136
150: 0.139
180: 0.153
210: 0.139
240: 0.136
270: 0.058
300: 0.000
330: 0.134

### CC[SiH2]c1ccccc1

C1-C2-Si3-C4 angle (degrees): relative energy (eV)
0: 0.089
30: 0.042
60: 0.000
90: 0.048
120: 0.096
150: 0.052
180: 0.014
210: 0.052
240: 0.096
270: 0.048
300: 0.000
330: 0.042

### FCN=C=S

F1-C2-N3-C4 angle (degrees): relative energy (eV)
0: 0.000
30: 0.005
60: 0.017
90: 0.027
120: 0.029
150: 0.023
180: 0.019
210: 0.023
240: 0.029
270: 0.027
300: 0.017
330: 0.005

### C#C/C=N/O

C3-N4-O5-H8 angle (degrees): relative energy (eV)
0: 0.236
30: 0.292
60: 0.380
90: 0.362
120: 0.225
150: 0.067
180: 0.000
210: 0.067
240: 0.225
270: 0.362
300: 0.380
330: 0.292

### CC[C@@H]1CC[C@@H](C=O)C1=O

C1-C2-C3-C4 angle (degrees): relative energy (eV)
0: 0.163
30: 0.071
60: 0.018
90: 0.105
120: 0.230
150: 0.181
180: 0.048
210: 0.048
240: 0.102
270: 0.039
300: 0.000
330: 0.094